# Conformers (computed, isolated molecules, atoms numbered as in the SMILES, hydrogens last, ±0.004 eV)

## CCC(C)(C)S(C)(=O)=O

conformer: shape, ΔE (eV)
1: C1-C2-C3-C4 64°; C2-C3-S6-C7 -62°, 0.000
2: C1-C2-C3-C4 63°; C2-C3-S6-C7 -180°, 0.009
3: C1-C2-C3-C4 57°; C2-C3-S6-C7 -49°, 0.028
4: C1-C2-C3-C4 -63°; C2-C3-S6-C7 -83°, 0.055

## CCC(C)(C)[S@@](C)=O

1: C1-C2-C3-C4 52°; C2-C3-S6-C7 -176°, 0.000
2: C1-C2-C3-C4 64°; C2-C3-S6-C7 -175°, 0.021
3: C1-C2-C3-C4 177°; C2-C3-S6-C7 62°, 0.021
4: C1-C2-C3-C4 -175°; C2-C3-S6-C7 173°, 0.040
5: C1-C2-C3-C4 -150°; C2-C3-S6-C7 -56°, 0.093

## CCC(C)(C)c1ccc(C(F)(F)F)cc1

1: C1-C2-C3-C4 -64°; C2-C3-C6-C7 58°; C8-C9-C10-F11 -153°, 0.000
2: C1-C2-C3-C4 59°; C2-C3-C6-C7 67°; C8-C9-C10-F11 34°, 0.048

## CCC(C)(C)c1ccc(F)cc1

1: C1-C2-C3-C4 -179°; C2-C3-C6-C7 123°, 0.000
2: C1-C2-C3-C4 60°; C2-C3-C6-C7 110°, 0.048
3: C1-C2-C3-C4 61°; C2-C3-C6-C7 0°, 0.073

## CCC(C)(C)c1ccc([N+](=O)[O-])cc1

1: C1-C2-C3-C4 -64°; C2-C3-C6-C7 57°; C8-C9-N10-O11 180°, 0.000
2: C1-C2-C3-C4 59°; C2-C3-C6-C7 68°; C8-C9-N10-O11 1°, 0.047
3: C1-C2-C3-C4 -60°; C2-C3-C6-C7 -180°; C8-C9-N10-O11 0°, 0.072

## C#CC(C)(C)CC#N

1: C2-C3-C6-C7 180°, 0.000
2: C2-C3-C6-C7 -63°, 0.033

17
C#CC(C)(C)CC#N conformer 1, 0.000 eV
C 1.1957 2.4558 0.7214
C 0.7340 1.3900 0.3986
C 0.1656 0.0943 0.0078
C 0.4107 -0.1458 -1.4836
C 0.8066 -1.0212 0.8367
C -1.3522 0.1634 0.2929
C -2.0324 -1.0818 -0.0621
N -2.5414 -2.0783 -0.3523
H 1.6084 3.3923 1.0034
H -0.0405 0.6437 -2.0828
H -0.0157 -1.1028 -1.7831
H 1.4796 -0.1611 -1.6869
H 0.3815 -1.9846 0.5567
H 0.6399 -0.8592 1.9006
H 1.8795 -1.0480 0.6580
H -1.7979 0.9790 -0.2755
H -1.5214 0.3641 1.3503

17
C#CC(C)(C)CC#N conformer 2, 0.033 eV
C -0.0186 1.8534 -1.8733
C -0.1134 0.9942 -1.0337
C -0.2265 -0.0484 -0.0068
C -1.6428 -0.0439 0.5740
C 0.0882 -1.4161 -0.6166
C 0.7577 0.2620 1.1410
C 2.1565 0.2371 0.7165
N 3.2591 0.1949 0.3723
H 0.0729 2.6075 -2.6149
H -2.3699 -0.2327 -0.2131
H -1.8745 0.9177 1.0298
H -1.7379 -0.8243 1.3293
H 0.0222 -2.1871 0.1520
H 1.0892 -1.4310 -1.0432
H -0.6267 -1.6469 -1.4038
H 0.5384 1.2433 1.5603
H 0.6261 -0.4795 1.9303